**Computed enthalpies of isomers (gas phase, 298.15 K)**

C7H13NO (±0.8 kJ/mol)

isomer,relative enthalpy (kJ/mol)
C[C@@H]1C[C@@H](N)CCC1=O,0
C[C@@H]1C[C@H](N)CCC1=O,1

C7H11NO3 (±0.9 kJ/mol)

isomer,relative enthalpy (kJ/mol)
COC[C@@H](C=O)/C=C\C(N)=O,0
COC[C@@H](C=O)/C=C/C(N)=O,5

C11H13NO (±2 kJ/mol)

isomer,relative enthalpy (kJ/mol)
C=C(C)C[C@@H](C=O)c1ccncc1,0
C=C[C@@H](CC=O)Cc1ccncc1,8
C=CC[C@@H](C=O)Cc1ccncc1,9

C16H27FN4O3 (±1.4 kJ/mol)

isomer,relative enthalpy (kJ/mol)
C[C@@H]1CCCC[C@@](F)(C(=O)N[C@]23CCCC[C@@]2([N+](=O)[O-])NCN3)C1,0
C[C@@H]1CCCC[C@@](F)(C(=O)N[C@@]23CCCC[C@@]2([N+](=O)[O-])NCN3)C1,10
C[C@@H]1CCCC[C@@](F)(C(=O)N[C@]23CCCC[C@]2([N+](=O)[O-])NCN3)C1,10
C[C@@H]1CCCC[C@@](F)(C(=O)N[C@@]23CCCC[C@]2([N+](=O)[O-])NCN3)C1,13

C11H12N2O3 (±1.1 kJ/mol)

isomer,relative enthalpy (kJ/mol)
O=C(N[C@@H]1CC[C@H]1C(=O)O)c1cccnc1,0
O=C(N[C@@H]1CC[C@@H]1C(=O)O)c1cccnc1,4

C5H12O3 (±1.5 kJ/mol)

isomer,relative enthalpy (kJ/mol)
COCCC(C)(O)O,0
CO[C@@H](O)CCCO,32
OCCC(CO)CO,37
COC[C@@H](O)[C@@H](C)O,42
COCC[C@@H](O)CO,53
COCC(CO)CO,69
COC(C)(OC)OC,78
COCC(OC)OC,133

C9H11Cl (±1.9 kJ/mol)

isomer,relative enthalpy (kJ/mol)
C=C(C)[C@H]1C=C[C@@H](Cl)C=C1,0
C=C[C@H]1C=C[C@@H](CCl)C=C1,18

C8H15BN2O4 (±1 kJ/mol)

isomer,relative enthalpy (kJ/mol)
O=COB(O)[C@@H]1CCN[C@H](/C=C\NO)C1,0
O=COB(O)[C@@H]1CCN[C@@H](/C=C/NO)C1,1
O=COB(O)[C@@H]1CCN[C@H](/C=C/NO)C1,2
O=COB(O)[C@@H]1CCN[C@@H](/C=C\NO)C1,5